**Enthalpies of isomers of C5H12O3S2 (computed, isolated molecules, 298.15 K, machine-learned potential, ±0.2 kcal/mol)**

isomer: relative enthalpy (kcal/mol)
- CO[C@@](O)(CSC)[S@@](C)=O: 2.3
- CO[C@@](O)(CSC)[S@](C)=O: 0.0